## Isomers, calculated (isolated molecules, 298.15 K)

### C19H23BN2O2 (±1.4 kJ/mol)

isomer: ΔH relative to the lowest isomer listed (kJ/mol)
- OB(O)c1cc(/N=C/c2ccccc2)cc(CC2CCCCC2)n1: 0.0
- OB(O)c1cc(/N=C\c2ccccc2)cc(CC2CCCCC2)n1: 16.5

### C10H19N3O4S2 (±1.2 kJ/mol)

- C#CCO[C@H]1CC[C@](SC)(S(N)(=O)=O)[C@@H](NO)[C@@H]1N: 0.0
- C#CCO[C@H]1CC[C@](SC)(S(N)(=O)=O)[C@@H](NO)[C@H]1N: 4.2
- C#CCO[C@H]1CC[C@@](SC)(S(N)(=O)=O)[C@H](NO)[C@H]1N: 9.2
- C#CCO[C@H]1CC[C@](SC)(S(N)(=O)=O)[C@H](NO)[C@H]1N: 12.8

### C5H12O4S2 (±2 kJ/mol)

- CS(=O)(=O)CCCS(C)(=O)=O: 0.0
- C[C@H](CS(C)(=O)=O)S(C)(=O)=O: 1.2
- CO[C@](O)(CSC)S(C)(=O)=O: 32.5
- C[S@](=O)[C@@H](CO)CS(C)(=O)=O: 62.4
- CSCOCOCS(C)(=O)=O: 80.7

### C12H12O3 (±1 kJ/mol)

- CC(=O)Cc1cccc(/C=C/C(=O)O)c1: 0.0
- CC(=O)Cc1cccc(/C=C\C(=O)O)c1: 16.2

### C9H15N (±0.8 kJ/mol)

- C=CC/C(=N\C)C1CCC1: 0.0
- C=CC/C(=N/C)C1CCC1: 6.2

### C7H9NO5 (±1 kJ/mol)

- CC(=O)N[C@H]1C[C@@H](C(=O)O)C(=O)O1: 0.0
- CC(=O)N[C@H]1C[C@H](C(=O)O)C(=O)O1: 0.9